Computed conformers (isolated molecules, atoms numbered as in the SMILES, hydrogens last, ±0.4 kJ/mol):

CCC[C@@]1(N)[C@H]([C@@H](Oc2ccsc2)[N+](=O)[O-])[C@@H]1C(=O)OC:

| conformer | shape | ΔE (kJ/mol) |
| --- | --- | --- |
| 1 | C1-C2-C3-C4 -177°; C2-C3-C4-N5 -62°; C3-C4-N5-H29 -163°; C4-C6-C7-O8 87°; C6-C7-O8-C9 -171°; hydrogen bond N5-H···O19 2.05 Å | 0.00 |
| 2 | C1-C2-C3-C4 59°; C2-C3-C4-N5 53°; C3-C4-N5-H29 73°; C4-C6-C7-O8 77°; C6-C7-O8-C9 27°; hydrogen bond N5-H···O19 2.05 Å | 7.26 |
| 3 | C1-C2-C3-C4 176°; C2-C3-C4-N5 62°; C3-C4-N5-H29 62°; C4-C6-C7-O8 90°; C6-C7-O8-C9 -144° | 9.61 |
| 4 | C1-C2-C3-C4 -177°; C2-C3-C4-N5 -64°; C3-C4-N5-H29 59°; C4-C6-C7-O8 84°; C6-C7-O8-C9 -153° | 13.15 |
| 5 | C1-C2-C3-C4 178°; C2-C3-C4-N5 178°; C3-C4-N5-H29 -58°; C4-C6-C7-O8 88°; C6-C7-O8-C9 -145° | 14.86 |

CC(=O)c1cccnc1Sc1cc2c(s1)CCC2:

| conformer | shape | ΔE (kJ/mol) |
| --- | --- | --- |
| 1 | C1-C2-C4-C5 119°; N8-C9-S10-C11 146°; C9-S10-C11-C12 121° | 0.00 |
| 2 | C1-C2-C4-C5 -159°; N8-C9-S10-C11 0°; C9-S10-C11-C12 -94° | 0.02 |
| 3 | C1-C2-C4-C5 153°; N8-C9-S10-C11 7°; C9-S10-C11-C12 -98° | 0.10 |

N[C@@](O)(CC(=O)O)CC1CCC1:

| conformer | shape | ΔE (kJ/mol) |
| --- | --- | --- |
| 1 | H13-N1-C2-O3 61°; N1-C2-O3-H15 60°; N1-C2-C4-C5 -64°; C2-C4-C5-O6 -10°; C4-C5-O7-H18 179°; hydrogen bond O3-H···O6 2.11 Å | 0.00 |
| 2 | H13-N1-C2-O3 62°; N1-C2-O3-H15 62°; N1-C2-C4-C5 -61°; C2-C4-C5-O6 -15°; C4-C5-O7-H18 178°; hydrogen bond O3-H···O6 2.12 Å | 0.14 |
| 3 | H13-N1-C2-O3 61°; N1-C2-O3-H15 171°; N1-C2-C4-C5 -176°; C2-C4-C5-O6 22°; C4-C5-O7-H18 -178°; hydrogen bond O3-H···O6 2.01 Å | 4.56 |
| 4 | H13-N1-C2-O3 68°; N1-C2-O3-H15 38°; N1-C2-C4-C5 62°; C2-C4-C5-O6 -17°; C4-C5-O7-H18 177°; hydrogen bond N1-H···O6 2.18 Å | 10.46 |
| 5 | H13-N1-C2-O3 76°; N1-C2-O3-H15 -179°; N1-C2-C4-C5 56°; C2-C4-C5-O6 142°; C4-C5-O7-H18 9°; hydrogen bond O7-H···N1 1.79 Å | 11.01 |

CSCOC(=O)NCS(C)(=O)=O:

| conformer | shape | ΔE (kJ/mol) |
| --- | --- | --- |
| 1 | C1-S2-C3-O4 -71°; S2-C3-O4-C5 -79°; C3-O4-C5-O6 -12°; O4-C5-N7-C8 -169°; C5-N7-C8-S9 92° | 0.00 |
| 2 | C1-S2-C3-O4 70°; S2-C3-O4-C5 179°; C3-O4-C5-O6 1°; O4-C5-N7-C8 -174°; C5-N7-C8-S9 96° | 8.81 |
| 3 | C1-S2-C3-O4 71°; S2-C3-O4-C5 176°; C3-O4-C5-O6 1°; O4-C5-N7-C8 -174°; C5-N7-C8-S9 96° | 8.84 |
| 4 | C1-S2-C3-O4 72°; S2-C3-O4-C5 -177°; C3-O4-C5-O6 0°; O4-C5-N7-C8 174°; C5-N7-C8-S9 -95° | 8.91 |
| 5 | C1-S2-C3-O4 -76°; S2-C3-O4-C5 99°; C3-O4-C5-O6 7°; O4-C5-N7-C8 165°; C5-N7-C8-S9 -85° | 15.82 |

C#C[P@@H]CC:

| conformer | shape | ΔE (kJ/mol) |
| --- | --- | --- |
| 1 | C2-P3-C4-C5 53° | 0.00 |
| 2 | C2-P3-C4-C5 -72° | 1.68 |
| 3 | C2-P3-C4-C5 169° | 2.84 |

CS(=O)(=O)CCCCCS(C)(=O)=O:

| conformer | shape | ΔE (kJ/mol) |
| --- | --- | --- |
| 1 | C1-S2-C5-C6 169°; S2-C5-C6-C7 -144°; C5-C6-C7-C8 48°; C6-C7-C8-C9 48°; C7-C8-C9-S10 -144° | 0.00 |
| 2 | C1-S2-C5-C6 164°; S2-C5-C6-C7 -83°; C5-C6-C7-C8 -69°; C6-C7-C8-C9 149°; C7-C8-C9-S10 -75° | 3.74 |
| 3 | C1-S2-C5-C6 -55°; S2-C5-C6-C7 -62°; C5-C6-C7-C8 -167°; C6-C7-C8-C9 -56°; C7-C8-C9-S10 -57° | 7.33 |
| 4 | C1-S2-C5-C6 68°; S2-C5-C6-C7 175°; C5-C6-C7-C8 -180°; C6-C7-C8-C9 178°; C7-C8-C9-S10 71° | 10.74 |